# Calculated reaction enthalpies from bond strengths (gas phase, 298.15 K, bond dissociation enthalpies in kcal/mol, machine-learned potential, ±0.5 kcal/mol)

NC(C=O)C(=O)OCC1CC1 + C -> CC(=O)C(N)C(=O)OCC1CC1 + [H][H]: ΔH 5.8 kcal/mol
  broken: C-H in NC(C=O)C(=O)OCC1CC1 90.6, C-H in C 104.7
  formed: C-C in CC(=O)C(N)C(=O)OCC1CC1 85.4, H-H in [H][H] 104.1